Conformers, calculated (gas phase, atoms numbered as in the SMILES, hydrogens last, machine-learned potential, ±0.004 eV):

**NC(=O)C/C=C\C(=O)CC1CC1**

| conformer | shape | energy above the lowest (eV) |
| --- | --- | --- |
| 1 | H13-N1-C2-O3 6°; N1-C2-C4-C5 87°; C2-C4-C5-C6 -99°; C5-C6-C7-O8 25°; C6-C7-C9-C10 174°; hydrogen bond N1-H···O8 2.02 Å | 0.000 |
| 2 | H13-N1-C2-O3 6°; N1-C2-C4-C5 87°; C2-C4-C5-C6 -98°; C5-C6-C7-O8 22°; C6-C7-C9-C10 -177°; hydrogen bond N1-H···O8 2.02 Å | 0.002 |
| 3 | H13-N1-C2-O3 -5°; N1-C2-C4-C5 -86°; C2-C4-C5-C6 99°; C5-C6-C7-O8 -26°; C6-C7-C9-C10 -67°; hydrogen bond N1-H···O8 2.01 Å | 0.003 |
| 4 | H13-N1-C2-O3 171°; N1-C2-C4-C5 88°; C2-C4-C5-C6 -97°; C5-C6-C7-O8 21°; C6-C7-C9-C10 -76°; hydrogen bond N1-H···O8 2.02 Å | 0.014 |
| 5 | H13-N1-C2-O3 -172°; N1-C2-C4-C5 -88°; C2-C4-C5-C6 98°; C5-C6-C7-O8 -22°; C6-C7-C9-C10 -59°; hydrogen bond N1-H···O8 2.02 Å | 0.019 |

**NC(=O)C/C=C\C(=O)CCc1ccccc1**

| conformer | shape | energy above the lowest (eV) |
| --- | --- | --- |
| 1 | H17-N1-C2-O3 6°; N1-C2-C4-C5 84°; C2-C4-C5-C6 -101°; C5-C6-C7-O8 32°; C6-C7-C9-C10 132°; hydrogen bond N1-H···O8 2.01 Å | 0.000 |
| 2 | H17-N1-C2-O3 -172°; N1-C2-C4-C5 -87°; C2-C4-C5-C6 99°; C5-C6-C7-O8 -25°; C6-C7-C9-C10 102°; hydrogen bond N1-H···O8 2.02 Å | 0.004 |
| 3 | H17-N1-C2-O3 -5°; N1-C2-C4-C5 -87°; C2-C4-C5-C6 98°; C5-C6-C7-O8 -22°; C6-C7-C9-C10 -178°; hydrogen bond N1-H···O8 2.03 Å | 0.006 |
| 4 | H17-N1-C2-O3 -171°; N1-C2-C4-C5 -93°; C2-C4-C5-C6 87°; C5-C6-C7-O8 14°; C6-C7-C9-C10 155°; hydrogen bond N1-H···O8 2.12 Å | 0.018 |

**NC(=O)C/C=C/C(=O)CCl**

| conformer | shape | energy above the lowest (eV) |
| --- | --- | --- |
| 1 | H11-N1-C2-O3 -1°; N1-C2-C4-C5 -33°; C2-C4-C5-C6 110°; C5-C6-C7-O8 -2°; C6-C7-C9-Cl10 -55° | 0.000 |
| 2 | H11-N1-C2-O3 2°; N1-C2-C4-C5 24°; C2-C4-C5-C6 -115°; C5-C6-C7-O8 -9°; C6-C7-C9-Cl10 -50° | 0.016 |
| 3 | H11-N1-C2-O3 5°; N1-C2-C4-C5 124°; C2-C4-C5-C6 -132°; C5-C6-C7-O8 175°; C6-C7-C9-Cl10 -70° | 0.029 |
| 4 | H11-N1-C2-O3 10°; N1-C2-C4-C5 85°; C2-C4-C5-C6 -124°; C5-C6-C7-O8 174°; C6-C7-C9-Cl10 -69° | 0.037 |